Electron affinities of radicals, computed (isolated molecules, 298.15 K, machine-learned potential, ±0.5 kcal/mol):

| radical | anion | electron affinity (kcal/mol) |
| --- | --- | --- |
| [O]C(=O)COC(=O)C(O)O | O=C([O-])COC(=O)C(O)O | 104.0 |
| O=C(O)[CH]OC(=O)C(O)O | O=C(O)[CH-]OC(=O)C(O)O | 57.2 |
| [O]C(O)C(=O)OCC(=O)O | O=C(O)COC(=O)C([O-])O | 75.9 |